**Calculated acidities (gas phase, 298.15 K, ±0.02 eV)**

C=COC(C=CF)C(=O)OC:

ion formed,atom,deprotonation enthalpy (eV)
C=CO[C-](C=CF)C(=O)OC,C,15.227

C=CC=C(C=O)C(=O)CCl:

ion formed,atom,deprotonation enthalpy (eV)
C=CC=C(C=O)C(=O)[CH-]Cl,C,14.932

N#CN1CC(C(=O)O)CC1=O:

ion formed,atom,deprotonation enthalpy (eV)
N#CN1CC(C(=O)[O-])CC1=O,O,14.088
N#CN1CC(C(=O)O)[CH-]C1=O,C,14.719
N#CN1C[C-](C(=O)O)CC1=O,C,14.956

COC(=O)N1CCN(C(=O)O)CC1:

ion formed,atom,deprotonation enthalpy (eV)
COC(=O)N1CCN(C(=O)[O-])CC1,O,14.711

ON=Cc1cn[nH]c1:

ion formed,atom,deprotonation enthalpy (eV)
ON=Cc1cn[n-]c1,N,14.953
[O-]N=Cc1cn[nH]c1,O,15.433

NCc1cc(Cc2ccccc2)oc1C(F)(F)F:

ion formed,atom,deprotonation enthalpy (eV)
[NH-]Cc1cc(Cc2ccccc2)oc1C(F)(F)F,N,16.699

C#Cc1cccc(NCS(C)(=O)=O)c1:

ion formed,atom,deprotonation enthalpy (eV)
C#Cc1cccc([N-]CS(C)(=O)=O)c1,N,14.944
C#Cc1cccc(N[CH-]S(C)(=O)=O)c1,C,15.480
C#Cc1cccc(NCS([CH2-])(=O)=O)c1,C,15.560
[C-]#Cc1cccc(NCS(C)(=O)=O)c1,C,15.781